A relaxed molecule: calculated positions (nm); atoms in the order of the SMILES, hydrogens last

Positions:
O1 -0.1512 -0.2033 -0.3571
N2 -0.2079 -0.1129 -0.2977
O3 -0.3176 -0.0678 -0.3276
C4 -0.1396 -0.0540 -0.1820
C5 -0.0137 -0.1015 -0.1473
C6 0.0503 -0.0458 -0.0380
C7 -0.0104 0.0562 0.0360
C8 0.0554 0.1166 0.1529
C9 0.1722 0.0793 0.2007
C10 0.2886 0.0421 0.2474
O11 0.3102 -0.0535 0.3428
C12 -0.1369 0.1017 -0.0020
C13 -0.2025 0.0469 -0.1113
H14 0.0314 -0.1803 -0.2055
H15 0.1484 -0.0809 -0.0091
H16 0.0018 0.1976 0.2013
H17 0.3811 0.0863 0.2132
H18 0.2251 -0.0886 0.3707
H19 -0.1843 0.1807 0.0547
H20 -0.3002 0.0809 -0.1419

Bonds of each atom but hydrogen, with their lengths:
O1: N2 0.1221
N2: O1 0.1221, O3 0.1223, C4 0.1467
O3: N2 0.1223
C4: N2 0.1467, C5 0.1390, C13 0.1383
C5: C4 0.1390, C6 0.1384, H14 0.1078
C6: C5 0.1384, C7 0.1399, H15 0.1081
C7: C6 0.1399, C8 0.1471, C12 0.1397
C8: C7 0.1471, C9 0.1316, H16 0.1085
C9: C8 0.1316, C10 0.1308
C10: C9 0.1308, O11 0.1368, H17 0.1081
O11: C10 0.1368, H18 0.0962
C12: C7 0.1397, C13 0.1388, H19 0.1082
C13: C4 0.1383, C12 0.1388, H20 0.1079

Double bonds: O1=N2, C8=C9, C9=C10
Aromatic bonds: C4:C5, C4:C13, C5:C6, C6:C7, C7:C12, C12:C13

SMILES: O=[N+]([O-])c1ccc(C=C=CO)cc1